Vibrations of CC(=O)CC(=O)CN, C5H9NO2 (computed, gas phase, harmonic)

Harmonic vibrations (cm^-1): 45, 54, 87, 139, 170, 197, 240, 335, 420, 485, 503, 570, 668, 795, 802, 903, 925, 932, 993, 1049, 1102, 1155, 1177, 1189, 1270, 1273, 1382, 1399, 1399, 1461, 1471, 1481, 1484, 1679, 1761, 1785, 3029, 3042, 3073, 3079, 3113, 3151, 3169, 3510, 3587
Zero-point energy: 88.0 kcal/mol
Entropy at 298.15 K (vibrations below 60 cm^-1 counted as 60): 402.8 J/(mol K)
Rotational constants (GHz): 3.596, 1.251, 1.087